Computed conformers (isolated molecules, atoms numbered as in the SMILES, hydrogens last, ±0.1 kcal/mol)

**C#CCCC(=S)c1ccc(Cl)cc1**

conformer	shape	relative energy (kcal/mol)
1	C2-C3-C4-C5 -178°; C3-C4-C5-S6 -106°; C4-C5-C7-C8 -166°	0.00
2	C2-C3-C4-C5 174°; C3-C4-C5-S6 93°; C4-C5-C7-C8 -176°	0.00
3	C2-C3-C4-C5 65°; C3-C4-C5-S6 66°; C4-C5-C7-C8 25°	0.09
4	C2-C3-C4-C5 -58°; C3-C4-C5-S6 117°; C4-C5-C7-C8 154°	0.54
5	C2-C3-C4-C5 -64°; C3-C4-C5-S6 -85°; C4-C5-C7-C8 24°	0.62

**CSCCCCN=[N+]=[N-]**

conformer	shape	relative energy (kcal/mol)
1	C1-S2-C3-C4 63°; S2-C3-C4-C5 61°; C3-C4-C5-C6 -175°; C4-C5-C6-N7 61°; C5-C6-N7-N8 55°	0.00
2	C1-S2-C3-C4 61°; S2-C3-C4-C5 60°; C3-C4-C5-C6 -176°; C4-C5-C6-N7 64°; C5-C6-N7-N8 -176°	0.32
3	C1-S2-C3-C4 -69°; S2-C3-C4-C5 -63°; C3-C4-C5-C6 180°; C4-C5-C6-N7 61°; C5-C6-N7-N8 63°	0.33
4	C1-S2-C3-C4 70°; S2-C3-C4-C5 63°; C3-C4-C5-C6 179°; C4-C5-C6-N7 -63°; C5-C6-N7-N8 -179°	0.37
5	C1-S2-C3-C4 -177°; S2-C3-C4-C5 -57°; C3-C4-C5-C6 -54°; C4-C5-C6-N7 -57°; C5-C6-N7-N8 -179°	0.38

**N#Cc1ccc([C@@H](O)/C=C/F)cc1**

conformer	shape	relative energy (kcal/mol)
1	C5-C6-C7-O8 127°; C6-C7-O8-H17 -54°; C6-C7-C9-C10 -121°	0.00
2	C5-C6-C7-O8 144°; C6-C7-O8-H17 -64°; C6-C7-C9-C10 4°	0.24
3	C5-C6-C7-O8 145°; C6-C7-O8-H17 -55°; C6-C7-C9-C10 120°	0.32
4	C5-C6-C7-O8 152°; C6-C7-O8-H17 171°; C6-C7-C9-C10 -5°	1.01
5	C5-C6-C7-O8 145°; C6-C7-O8-H17 -174°; C6-C7-C9-C10 -111°	1.05

**N#Cc1ccc([C@@H](O)/C=C\F)cc1**

conformer	shape	relative energy (kcal/mol)
1	C5-C6-C7-O8 -8°; C6-C7-O8-H17 178°; C6-C7-C9-C10 119°	0.00
2	C5-C6-C7-O8 -29°; C6-C7-O8-H17 -63°; C6-C7-C9-C10 99°	0.58

**CC[C@@H](CC1CCOCC1)c1ccccc1C(N)=O**

conformer	shape	relative energy (kcal/mol)
1	C1-C2-C3-C4 177°; C2-C3-C4-C5 -168°; C3-C4-C5-C6 76°; C2-C3-C11-C12 -63°; C15-C16-C17-N18 52°; C4 on C5 equatorial	0.00
2	C1-C2-C3-C4 177°; C2-C3-C4-C5 -172°; C3-C4-C5-C6 150°; C2-C3-C11-C12 -58°; C15-C16-C17-N18 -49°; C4 on C5 equatorial	1.74
3	C1-C2-C3-C4 174°; C2-C3-C4-C5 75°; C3-C4-C5-C6 93°; C2-C3-C11-C12 -36°; C15-C16-C17-N18 46°; C4 on C5 equatorial	3.40
4	C1-C2-C3-C4 170°; C2-C3-C4-C5 -82°; C3-C4-C5-C6 165°; C2-C3-C11-C12 99°; C15-C16-C17-N18 55°; C4 on C5 equatorial	3.57
5	C1-C2-C3-C4 -67°; C2-C3-C4-C5 -172°; C3-C4-C5-C6 63°; C2-C3-C11-C12 80°; C15-C16-C17-N18 58°; C4 on C5 equatorial	5.47

**NC(=O)C/C(O)=C\[C@@H]1CO1**

conformer	shape	relative energy (kcal/mol)
1	H11-N1-C2-O3 162°; N1-C2-C4-C5 106°; C2-C4-C5-O6 65°; C4-C5-O6-H15 -22°; C5-C7-C8-C9 114°; hydrogen bond O6-H···O3 2.09 Å	0.00
2	H11-N1-C2-O3 -168°; N1-C2-C4-C5 -118°; C2-C4-C5-O6 -60°; C4-C5-O6-H15 25°; C5-C7-C8-C9 50°; hydrogen bond O6-H···O3 1.93 Å	1.44